# Calculated conformers (isolated molecules, atoms numbered as in the SMILES, hydrogens last, from a machine-learned potential, ±0.4 kJ/mol)

## CC(C)(C)[C@](N)(O)Cc1cccs1

conformer: shape, ΔE (kJ/mol)
1: C1-C2-C5-N6 -177°; C2-C5-N6-H23 172°; C2-C5-O7-H25 83°; C2-C5-C8-C9 -170°; C5-C8-C9-C10 118°, 0.00
2: C1-C2-C5-N6 -72°; C2-C5-N6-H23 178°; C2-C5-O7-H25 -58°; C2-C5-C8-C9 64°; C5-C8-C9-C10 -115°, 3.79
3: C1-C2-C5-N6 172°; C2-C5-N6-H23 64°; C2-C5-O7-H25 175°; C2-C5-C8-C9 166°; C5-C8-C9-C10 89°, 5.61
4: C1-C2-C5-N6 -51°; C2-C5-N6-H23 -179°; C2-C5-O7-H25 70°; C2-C5-C8-C9 -66°; C5-C8-C9-C10 -70°, 8.31
5: C1-C2-C5-N6 48°; C2-C5-N6-H23 79°; C2-C5-O7-H25 155°; C2-C5-C8-C9 63°; C5-C8-C9-C10 60°, 12.08

## CC(C)(C)C[C@](N)(O)CCl

1: C1-C2-C5-C6 47°; C2-C5-C6-N7 51°; C5-C6-N7-H22 -72°; C5-C6-O8-H24 -170°; C5-C6-C9-Cl10 174°, 0.00
2: C1-C2-C5-C6 168°; C2-C5-C6-N7 -70°; C5-C6-N7-H22 -179°; C5-C6-O8-H24 -176°; C5-C6-C9-Cl10 171°, 2.32
3: C1-C2-C5-C6 165°; C2-C5-C6-N7 46°; C5-C6-N7-H22 57°; C5-C6-O8-H24 70°; C5-C6-C9-Cl10 -69°, 3.26
4: C1-C2-C5-C6 49°; C2-C5-C6-N7 -67°; C5-C6-N7-H22 -47°; C5-C6-O8-H24 -69°; C5-C6-C9-Cl10 62°, 3.89
5: C1-C2-C5-C6 -77°; C2-C5-C6-N7 56°; C5-C6-N7-H22 -176°; C5-C6-O8-H24 -67°; C5-C6-C9-Cl10 66°, 5.83

## CC(C)(C)C[C@](N)(O)CO

1: C1-C2-C5-C6 -47°; C2-C5-C6-N7 -172°; C5-C6-N7-H22 -73°; C5-C6-O8-H24 -167°; C5-C6-C9-O10 -179°; hydrogen bond O8-H···O10 2.24 Å; hydrogen bond O10-H···N7 2.16 Å, 0.00
2: C1-C2-C5-C6 -49°; C2-C5-C6-N7 -43°; C5-C6-N7-H22 -65°; C5-C6-O8-H24 -164°; C5-C6-C9-O10 170°; hydrogen bond O8-H···O10 2.15 Å, 3.85
3: C1-C2-C5-C6 165°; C2-C5-C6-N7 51°; C5-C6-N7-H22 170°; C5-C6-O8-H24 -163°; C5-C6-C9-O10 173°; hydrogen bond O8-H···O10 2.19 Å, 3.94
4: C1-C2-C5-C6 77°; C2-C5-C6-N7 -170°; C5-C6-N7-H22 -162°; C5-C6-O8-H24 42°; C5-C6-C9-O10 -58°; hydrogen bond O10-H···N7 2.28 Å, 4.40
5: C1-C2-C5-C6 76°; C2-C5-C6-N7 -43°; C5-C6-N7-H22 -65°; C5-C6-O8-H24 -160°; C5-C6-C9-O10 170°; hydrogen bond O8-H···O10 2.17 Å; hydrogen bond O10-H···N7 2.25 Å, 5.31